Distorted molecules, computed positions (Å) and forces (eV/Å, ±0.009). Atoms in the order of the SMILES, hydrogens last

O=C(O)[C@@H]1CC[C@@H]1[C@H]1CO1

Energy above the relaxed shape: 2.646 eV

| atom | x (Å) | y (Å) | z (Å) | Fx (eV/Å) | Fy (eV/Å) | Fz (eV/Å) |
| --- | --- | --- | --- | --- | --- | --- |
| O1 | 1.090 | -2.261 | 0.153 | 0.541 | 4.033 | 1.160 |
| C2 | 1.585 | -1.089 | -0.051 | -0.351 | -11.166 | -3.157 |
| O3 | 2.440 | -1.189 | -1.134 | -0.107 | 8.245 | 2.605 |
| C4 | 1.195 | 0.102 | 0.561 | 2.338 | 2.272 | -1.900 |
| C5 | 0.601 | 0.169 | 1.898 | -3.400 | -2.712 | -0.260 |
| C6 | -0.387 | 1.182 | 1.303 | -2.732 | -0.540 | 2.239 |
| C7 | -0.065 | 0.757 | -0.106 | -0.625 | -2.354 | 0.432 |
| C8 | -1.044 | -0.252 | -0.758 | -1.460 | 0.049 | 3.417 |
| C9 | -2.028 | 0.150 | -1.779 | 1.775 | 5.873 | 0.724 |
| O10 | -0.912 | -0.598 | -2.060 | 1.933 | -0.901 | -2.461 |
| H11 | 2.617 | -1.966 | -1.532 | -0.167 | -4.471 | -0.982 |
| H12 | 2.060 | 0.750 | 0.386 | -0.232 | 0.539 | 0.360 |
| H13 | 1.129 | 0.332 | 2.774 | 1.301 | 0.785 | 1.307 |
| H14 | 0.042 | -0.810 | 2.071 | 0.692 | 1.062 | -0.227 |
| H15 | -1.480 | 1.090 | 1.681 | 1.746 | 0.356 | -0.741 |
| H16 | 0.008 | 2.136 | 1.520 | 0.004 | 1.426 | -0.003 |
| H17 | 0.220 | 1.545 | -0.716 | 0.107 | 1.268 | -1.632 |
| H18 | -1.496 | -1.059 | -0.097 | 1.306 | 0.851 | -0.526 |
| H19 | -2.906 | -0.349 | -1.892 | -2.517 | -1.022 | -0.209 |
| H20 | -2.001 | 1.394 | -1.966 | -0.152 | -3.592 | -0.143 |

Bond to hydrogen, length, relaxed length, force on H away from its neighbour:
O3–H11 0.891 0.965 4.306
C4–H12 1.095 1.087 0.078
C5–H13 1.036 1.086 1.892
C5–H14 1.141 1.088 -1.285
C6–H15 1.160 1.088 -1.915
C6–H16 1.055 1.088 1.290
C7–H17 1.036 1.088 1.954
C8–H18 1.137 1.086 -1.429
C9–H19 1.016 1.082 2.700
C9–H20 1.258 1.082 -3.533

CC/C(O)=C/Cc1ccccc1

Energy above the relaxed shape: 3.851 eV

| atom | x (Å) | y (Å) | z (Å) | Fx (eV/Å) | Fy (eV/Å) | Fz (eV/Å) |
| --- | --- | --- | --- | --- | --- | --- |
| C1 | 0.442 | 3.487 | -0.427 | 4.664 | 1.519 | 0.953 |
| C2 | 1.098 | 2.705 | 0.735 | 3.419 | 3.101 | 2.113 |
| C3 | 0.825 | 1.258 | 0.868 | -2.368 | 0.284 | 0.411 |
| O4 | -0.598 | 1.148 | 1.110 | 3.343 | 4.096 | 0.062 |
| C5 | 1.689 | 0.221 | 0.791 | -0.449 | 0.799 | -1.009 |
| C6 | 1.294 | -1.243 | 0.813 | -3.277 | 2.801 | 3.839 |
| C7 | 0.048 | -1.607 | 0.026 | 2.192 | 1.051 | 2.895 |
| C8 | -0.083 | -1.248 | -1.262 | -5.532 | -2.604 | -1.030 |
| C9 | -1.277 | -1.605 | -1.991 | 5.474 | 2.823 | -3.016 |
| C10 | -2.136 | -2.391 | -1.360 | -5.691 | -0.853 | -5.032 |
| C11 | -2.072 | -2.674 | -0.114 | 2.069 | 0.203 | 7.909 |
| C12 | -0.964 | -2.135 | 0.716 | -4.805 | -4.767 | 1.147 |
| H13 | -0.549 | 3.493 | -0.289 | -3.680 | 0.012 | 0.002 |
| H14 | 0.855 | 4.577 | -0.510 | -0.804 | -1.911 | 0.603 |
| H15 | 0.800 | 3.031 | -1.295 | -0.172 | -0.779 | -1.754 |
| H16 | 0.760 | 3.378 | 1.749 | 1.154 | -2.290 | -2.343 |
| H17 | 2.360 | 2.781 | 0.617 | -3.437 | 0.069 | 0.499 |
| H18 | -0.769 | 0.282 | 1.019 | -1.470 | -4.844 | -0.418 |
| H19 | 2.714 | 0.514 | 0.567 | -0.186 | -0.215 | 0.154 |
| H20 | 2.076 | -1.830 | 0.571 | 2.590 | -2.004 | -0.579 |
| H21 | 0.983 | -1.368 | 1.977 | 0.956 | -0.443 | -2.515 |
| H22 | 0.697 | -0.772 | -1.586 | 3.929 | 2.831 | -2.802 |
| H23 | -1.254 | -1.333 | -3.126 | -0.603 | -0.566 | 2.342 |
| H24 | -3.132 | -2.682 | -1.845 | 1.708 | 0.220 | 0.162 |
| H25 | -2.847 | -3.205 | 0.425 | -0.011 | -0.051 | -0.253 |
| H26 | -1.064 | -2.552 | 1.825 | 0.985 | 1.518 | -2.338 |

Bond to hydrogen, length, relaxed length, force on H away from its neighbour:
C1–H13 1.001 1.087 3.645
C1–H14 1.169 1.090 -2.109
C1–H15 1.044 1.090 1.740
C2–H16 1.263 1.093 -3.410
C2–H17 1.270 1.089 -3.458
O4–H18 0.887 0.963 5.053
C5–H19 1.089 1.081 -0.265
C6–H20 1.007 1.091 3.318
C6–H21 1.211 1.094 -2.617
C8–H22 0.970 1.082 5.487
C9–H23 1.167 1.082 -2.421
C10–H24 1.145 1.080 -1.610
C11–H25 1.083 1.080 -0.093
C12–H26 1.189 1.083 -2.796